Tautomeric equilibria (computed, gas phase, 298.15 K, from a machine-learned potential, ±1.5 kJ/mol)

| tautomer A | tautomer B | ΔH (A to B) (kJ/mol) | ΔG (A to B) (kJ/mol) | B at equilibrium (%) |
| --- | --- | --- | --- | --- |
| CC(=O)C=CO | C=C(O)CC=O | 63.9 | 62.8 | <1 |
| CC(=O)C=CO | C=C(O)C=CO | 72.2 | 73.4 | <1 |
| CC(=O)C=CO | CC(=O)CC=O | 21.0 | 16.0 | <1 |
| CC(=O)C=CO | CC(O)=CC=O | 0.7 | 2.7 | 25 |
| CC(=O)C=CS(C)(=O)=O | C=C(O)C=CS(C)(=O)=O | 30.4 | 33.6 | <1 |
| CC(=O)CC=CC(=O)O | C=C(O)CC=CC(=O)O | 47.4 | 49.7 | <1 |
| CC(=O)CC=CC(=O)O | CC(=O)C=CCC(=O)O | -1.0 | -0.8 | 58 |
| CC(=O)CC=CC(=O)O | CC(O)=CC=CC(=O)O | 15.4 | 17.7 | <1 |
| CC(=O)CC=CC(=O)O | C=C(O)C=CCC(=O)O | 42.8 | 45.1 | <1 |
| CC(=O)CC=CC1CC1 | C=C(O)CC=CC1CC1 | 49.3 | 51.1 | <1 |
| CC(=O)CC=CC1CC1 | CC(=O)C=CCC1CC1 | -6.7 | -5.8 | 91 |
| CC(=O)CC=CC1CC1 | C=C(O)C=CCC1CC1 | 37.6 | 40.5 | <1 |
| CC(=O)CC=CC1CC1 | CC(O)=CC=CC1CC1 | 21.8 | 25.3 | <1 |
| CC(=O)CC=CC1CO1 | CC(O)=CC=CC1CO1 | 22.7 | 24.8 | <1 |
| CC(=O)CC=CC1CO1 | C=C(O)CC=CC1CO1 | 49.4 | 51.7 | <1 |
| CC(=O)CC=CC1CO1 | CC(=O)C=CCC1CO1 | -6.6 | -5.8 | 91 |
| CC(=O)CC=CC1CO1 | C=C(O)C=CCC1CO1 | 37.7 | 40.6 | <1 |
| CC(=O)CC=CCCO | CC(=O)C=CCCCO | 3.3 | 1.2 | 38 |
| CC(=O)CC=CCCO | CC(O)=CC=CCCO | 31.6 | 31.4 | <1 |
| CC(=O)CC=CCCO | C=C(O)C=CCCCO | 47.9 | 48.1 | <1 |
| CC(=O)CC=CCCO | C=C(O)CC=CCCO | 53.9 | 54.8 | <1 |
| CC(=O)CC=CCO | CC(O)=CC=CCO | 25.3 | 22.7 | <1 |
| CC(=O)CC=CCO | C=C(O)CC=CCO | 46.8 | 50.5 | <1 |
| CC(=O)CC=CCO | C=C(O)C=CCCO | 37.7 | 38.7 | <1 |
| CC(=O)CC=CCO | CC(=O)C=CCCO | -8.8 | -7.6 | 95 |
| CC(=O)CC=CF | C=C(O)CC=CF | 50.0 | 53.3 | <1 |
| CC(=O)CC=CF | CC(O)=CC=CF | 26.4 | 29.1 | <1 |
| CC(=O)CC=CO | CC(O)=CCC=O | 11.2 | 12.1 | <1 |
| CC(=O)CC=CO | C=C(O)CC=CO | 54.9 | 56.0 | <1 |
| CC(=O)CC=CO | CC(O)=CC=CO | 42.3 | 40.0 | <1 |
| CC(=O)CC=CO | CC(=O)CCC=O | -30.2 | -33.0 | >99 |
| CC(=O)CC=CS | C=C(O)CCC=S | 55.3 | 55.7 | <1 |
| CC(=O)CC=CS | CC(O)=CCC=S | 40.2 | 42.9 | <1 |
| CC(=O)CC=CS | CC(=O)CCC=S | 5.5 | 3.1 | 22 |
| CC(=O)CC=CS | C=C(O)CC=CS | 51.8 | 53.1 | <1 |
| CC(=O)NC=CC(=O)O | C=C(O)NC=CC(=O)O | 99.6 | 101.7 | <1 |
| CC(=O)NC=CC(=O)O | CC(O)=NC=CC(=O)O | 83.2 | 85.2 | <1 |
| CC(=O)NC=CC(=O)O | C=C(O)N=CCC(=O)O | 125.0 | 126.8 | <1 |
| CC(=O)NC=CC(=O)O | CC(=O)N=CCC(=O)O | 65.8 | 61.8 | <1 |
| CC(=O)NC=CCF | CC(O)=NC=CCF | 52.7 | 53.2 | <1 |
| CC(=O)NC=CCF | C=C(O)N=CCCF | 92.2 | 95.6 | <1 |
| CC(=O)NC=CCF | CC(=O)N=CCCF | 29.6 | 30.0 | <1 |
| CC(=O)NC=CCF | C=C(O)NC=CCF | 100.9 | 102.0 | <1 |